# Calculated bonds broken and formed (gas phase, 298.15 K, bond dissociation enthalpies in kJ/mol, ±2 kJ/mol)

NC(=O)c1c[nH]c(Cl)n1 + OO (hydrogen peroxide) → NC(=O)O + Oc1c[nH]c(Cl)n1
Broken: C-C in NC(=O)c1c[nH]c(Cl)n1 463.6, O-O in OO (hydrogen peroxide) 209.5
Formed: C-O in NC(=O)O 457.1, C-O in Oc1c[nH]c(Cl)n1 491.1
ΔH = 673.1 - 948.2 = -275.1 kJ/mol

[SiH3]C(Br)CC1CCC1 + C (methane) → CCC([SiH3])Br + C1CCC1 (cyclobutane)
Broken: C-C in [SiH3]C(Br)CC1CCC1 368.3, C-H in C (methane) 438.0
Formed: C-C in CCC([SiH3])Br 363.5, C-H in C1CCC1 (cyclobutane) 417.6
ΔH = 806.3 - 781.1 = 25.2 kJ/mol

O=C(Cc1ncno1)c1cccnc1 + Cl (hydrogen chloride) → Clc1ncno1 + CC(=O)c1cccnc1 (3-acetylpyridine)
Broken: C-C in O=C(Cc1ncno1)c1cccnc1 442.1, Cl-H in Cl (hydrogen chloride) 431.1
Formed: C-Cl in Clc1ncno1 414.8, C-H in CC(=O)c1cccnc1 (3-acetylpyridine) 404.3
ΔH = 873.2 - 819.1 = 54.1 kJ/mol

CSC1CC(C(F)(F)F)C(=O)O1 + CCl (chloromethane) → CSC (dimethyl sulfide) + O=C1OC(Cl)CC1C(F)(F)F
Broken: S-C in CSC1CC(C(F)(F)F)C(=O)O1 305.0, C-Cl in CCl (chloromethane) 349.7
Formed: S-C in CSC (dimethyl sulfide) 304.5, C-Cl in O=C1OC(Cl)CC1C(F)(F)F 348.1
ΔH = 654.7 - 652.6 = 2.1 kJ/mol